Electron affinities of radicals (calculated, isolated molecules, 298.15 K, ±0.5 kcal/mol):

radical             anion                electron affinity (kcal/mol)
[NH]CC(N)C(=O)OCCl  [NH-]CC(N)C(=O)OCCl  32.8
NC[C](N)C(=O)OCCl   NC[C-](N)C(=O)OCCl   36.9
[NH]C(CN)C(=O)OCCl  [NH-]C(CN)C(=O)OCCl  38.5